Geometry of CC/C=C/C(=O)OCC, C7H12O2, computed (isolated molecules, Å, at the energy minimum)

21
CC/C=C/C(=O)OCC C7H12O2
C 3.836 -1.013 0.399
H 2.237 -2.427 0.766
C -2.501 1.940 -1.486
H 4.061 0.033 0.593
C 2.486 -1.383 0.955
H 3.869 -1.181 -0.676
C -3.027 0.946 -0.464
H -3.755 0.278 -0.932
H 4.606 -1.625 0.867
H -3.320 2.504 -1.925
O -0.076 -1.564 1.528
H -0.231 0.824 -0.751
H -1.812 2.649 -1.028
H -2.332 -0.615 0.938
C -0.676 0.148 -0.036
O 1.513 -0.551 0.302
C -1.988 0.101 0.200
H -3.583 1.472 0.317
C 0.242 -0.752 0.693
H -1.973 1.432 -2.292
H 2.424 -1.217 2.030

Rotational constants (GHz): 4.122, 0.641, 0.563